# Proton affinities (calculated, gas phase, 298.15 K, machine-learned potential, ±2 kJ/mol)

## Clc1cc(-c2ccccc2)[nH]n1

ion formed,atom,proton affinity (kJ/mol)
Clc1cc(-c2ccccc2)[nH][nH+]1,N,899

## CC(C)n1nc(CC(=O)c2nc[nH]n2)nc1O

ion formed,atom,proton affinity (kJ/mol)
CC(C)n1nc(CC(=O)c2nc[nH]n2)[nH+]c1O,N,967
CC(C)n1[nH+]c(CC(=O)c2nc[nH]n2)nc1O,N,962
CC(C)n1nc(CC(=O)c2n[nH]c[nH+]2)nc1O,N,939
CC(C)n1nc(CC(=O)c2nc[nH][nH+]2)nc1O,N,902
CC(C)n1nc(CC(=O)c2nc[nH]n2)nc1[OH2+],O,698

## COc1[nH]nnc1O

ion formed,atom,proton affinity (kJ/mol)
COc1[nH]n[nH+]c1O,N,901
COc1[nH][nH+]nc1O,N,882
COc1[nH]nnc1[OH2+],O,715
C[OH+]c1[nH]nnc1O,O,714

## C#CCC(Br)CCS(C)(=O)=O

ion formed,atom,proton affinity (kJ/mol)
C#CCC(Br)CCS(C)(=O)=[OH+],O,817

## O=[N+]([O-])N1CCOC(Cc2ccccc2)C1

ion formed,atom,proton affinity (kJ/mol)
O=[N+]([O-])[NH+]1CCOC(Cc2ccccc2)C1,N,838
O=[N+]([O-])N1CC[OH+]C(Cc2ccccc2)C1,O,814

## COC(Br)c1ccccc1

ion formed,atom,proton affinity (kJ/mol)
C[OH+]C(Br)c1ccccc1,O,784

## COC=Cc1cccc(C(=O)OC)c1

ion formed,atom,proton affinity (kJ/mol)
COC=Cc1cccc(C(=[OH+])OC)c1,O,873
COC(=O)c1cccc(C=C[OH+]C)c1,O,799

## CC(c1ccccc1)C12CCCCC1OCNC2

ion formed,atom,proton affinity (kJ/mol)
CC(c1ccccc1)C12CCCCC1OC[NH2+]C2,N,971